Calculated conformers (isolated molecules, atoms numbered as in the SMILES, hydrogens last, machine-learned potential, ±0.1 kcal/mol)

C#CCC(=O)NCOC

conformer: shape, ΔE (kcal/mol)
- 1: C2-C3-C4-O5 177°; C3-C4-N6-C7 178°; C4-N6-C7-O8 -102°; N6-C7-O8-C9 70°, 0.00
- 2: C2-C3-C4-O5 180°; C3-C4-N6-C7 -180°; C4-N6-C7-O8 174°; N6-C7-O8-C9 179°, 3.45

C[C@@](CBr)(c1ncsn1)[C@@H](C(N)=O)C(=O)N[C@]12CCC[C@@H]1SCC2

- 1: C1-C2-C3-Br4 48°; C1-C2-C5-N6 60°; C1-C2-C10-C11 47°; C2-C10-C11-N12 85°; C10-C11-N12-H32 22°; hydrogen bond N12-H···O15 1.94 Å, 0.00
- 2: C1-C2-C3-Br4 58°; C1-C2-C5-N6 26°; C1-C2-C10-C11 151°; C2-C10-C11-N12 87°; C10-C11-N12-H32 179°; hydrogen bond N12-H···O15 1.96 Å, 0.46
- 3: C1-C2-C3-Br4 65°; C1-C2-C5-N6 3°; C1-C2-C10-C11 -53°; C2-C10-C11-N12 105°; C10-C11-N12-H32 -9°; hydrogen bond N12-H···O15 2.00 Å, 0.89
- 4: C1-C2-C3-Br4 62°; C1-C2-C5-N6 -6°; C1-C2-C10-C11 157°; C2-C10-C11-N12 47°; C10-C11-N12-H32 -3°; hydrogen bond N12-H···N9 1.90 Å, 1.74
- 5: C1-C2-C3-Br4 67°; C1-C2-C5-N6 178°; C1-C2-C10-C11 -59°; C2-C10-C11-N12 -93°; C10-C11-N12-H32 171°, 3.10

O=C(O)[C@@H]1CCCCCCS1

- 1: O1-C2-O3-H12 3°; O1-C2-C4-C5 38°, 0.00
- 2: O1-C2-O3-H12 3°; O1-C2-C4-C5 37°, 0.82
- 3: O1-C2-O3-H12 -2°; O1-C2-C4-C5 -126°, 0.97
- 4: O1-C2-O3-H12 -2°; O1-C2-C4-C5 -121°, 1.28
- 5: O1-C2-O3-H12 177°; O1-C2-C4-C5 -34°, 1.92

CO[C@@H]1CO[C@@H](Cc2ccccc2)C1

- 1: C1-O2-C3-C4 -168°; O5-C6-C7-C8 -179°; C6-C7-C8-C9 75°, 0.00
- 2: C1-O2-C3-C4 -79°; O5-C6-C7-C8 65°; C6-C7-C8-C9 102°, 0.04
- 3: C1-O2-C3-C4 -169°; O5-C6-C7-C8 67°; C6-C7-C8-C9 104°, 0.20
- 4: C1-O2-C3-C4 -79°; O5-C6-C7-C8 -179°; C6-C7-C8-C9 76°, 0.46
- 5: C1-O2-C3-C4 -74°; O5-C6-C7-C8 66°; C6-C7-C8-C9 98°, 0.49